Enthalpies of isomers (computed, gas phase, 298.15 K, from a machine-learned potential, ±1.3 kJ/mol):

C7H8O2:

isomer: enthalpy above the lowest of these (kJ/mol)
C#C[C@H]1C[C@@H](C)OC1=O: 0.0
C=CC#CCCC(=O)O: 14.8
C=COCc1ccco1: 34.8
Cc1cccc(OO)c1: 118.0

C10H25BFNO3Si2:

C[Si](C)(C)[C@H]1CN[C@@H]([Si](C)(C)C)O[C@@]1(F)B(O)O: 0.0
C[Si](C)(C)[C@H]1NC[C@H]([Si](C)(C)C)[C@@](F)(B(O)O)O1: 2.6
C[Si](C)(C)[C@H]1CN[C@@H]([Si](C)(C)C)O[C@]1(F)B(O)O: 7.8
C[Si](C)(C)[C@H]1NC[C@H]([Si](C)(C)C)[C@](F)(B(O)O)O1: 11.3

C11H7N7O3:

COC(=O)c1nnc2cnncc2c1/C=C/c1nnno1: 0.0
COC(=O)c1nnc2cnncc2c1/C=C\c1nnno1: 0.6